**Heats of reaction (computed, isolated molecules, 298.15 K, ±3 kJ/mol)**

| reaction | type | reaction enthalpy (kJ/mol) | Gibbs energy of reaction (kJ/mol) | log10 K |
| --- | --- | --- | --- | --- |
| CC(=O)NCS(=O)(=O)NCCl + O (water) ⇌ CC(=O)NCS(=O)(=O)NCO + Cl (hydrogen chloride) | exchange of chlorine for hydroxyl | -9 | -2 | 0.4 |
| CC(=O)NCS(=O)(=O)NCCl + ClCl (chlorine) ⇌ CC(=O)NCS(=O)(=O)NC(Cl)Cl + Cl (hydrogen chloride) | chlorination of a saturated carbon | -107 | -104 | 18.2 |
| CC(=O)NCS(=O)(=O)NCCl + C (methane) ⇌ CC (ethane) + O=CNCS(=O)(=O)NCCl | exchange of groups with methane | 40 | 39 | -6.8 |
| CC(=O)NCS(=O)(=O)NCCl + O (water) ⇌ CC(=O)O (acetic acid) + NCS(=O)(=O)NCCl | hydrolysis of the C(=O)-N bond | 7 | 2 | -0.3 |